## Bonds broken and formed, calculated (gas phase, 298.15 K, bond dissociation enthalpies in kcal/mol, ±0.5 kcal/mol)

CP(C)C(=N)CCF + C -> CP(C)C + N=CCCF; broken P-C in CP(C)C(=N)CCF 68.2, C-H in C 104.7; formed P-C in CP(C)C 74.2, C-H in N=CCCF 95.9; ΔH 172.9 - 170.1 = 2.8 kcal/mol